# Calculated enthalpies of isomers of C9H16O3Si (isolated molecules, 298.15 K, from a machine-learned potential, ±0.2 kcal/mol)

isomer: ΔH relative to the lowest isomer listed (kcal/mol)
C[Si](C)(C)[C@H]1COC(=O)[C@H]1[C@H]1CO1: 2.0
C[Si](C)(C)[C@H]1COC(=O)[C@@H]1[C@@H]1CO1: 1.7
C[Si](C)(C)[C@H]1COC(=O)[C@H]1[C@@H]1CO1: 1.7
C[Si](C)(C)[C@H]1COC(=O)[C@@H]1[C@H]1CO1: 0.0